Bond dissociation enthalpies (computed, isolated molecules, 298.15 K, ±2 kJ/mol)

**C=Cc1cc(C(=O)OC)ccn1**

bond: radicals formed; bond dissociation enthalpy (kJ/mol)
- C-O: C=Cc1cc(C([O])=O)ccn1 + [CH3] (methyl radical); 371
- C-H: [CH2]OC(=O)c1ccnc(C=C)c1 + [H] (hydrogen atom); 416
- C-O: C=Cc1cc([C]=O)ccn1 + C[O] (methoxy radical); 425
- C-C: C=Cc1c[c]ccn1 + CO[C]=O; 443
- C-H: C=Cc1cc(C(=O)OC)c[c]n1 + [H] (hydrogen atom); 448
- C-H: C=[C]c1cc(C(=O)OC)ccn1 + [H] (hydrogen atom); 463
- C-H: [CH]=Cc1cc(C(=O)OC)ccn1 + [H] (hydrogen atom); 466
- C-C: [CH]=C (vinyl radical) + COC(=O)c1c[c]ncc1; 473
- C-H: C=Cc1[c]c(C(=O)OC)ccn1 + [H] (hydrogen atom); 476
- C-H: C=Cc1cc(C(=O)OC)[c]cn1 + [H] (hydrogen atom); 480

**CC(C)CC(=O)Nc1ccncn1**

- C-C: C[CH]C (isopropyl radical) + [CH2]C(=O)Nc1ccncn1; 354
- C-C: [CH3] (methyl radical) + C[CH]CC(=O)Nc1ccncn1; 370
- C-C: [CH2]C(C)C + O=[C]Nc1ccncn1; 374
- C-N: CC(C)C[C]=O + [NH]c1ccncn1; 384
- C-H: CC(C)[CH]C(=O)Nc1ccncn1 + [H] (hydrogen atom); 393
- C-H: C[C](C)CC(=O)Nc1ccncn1 + [H] (hydrogen atom); 406
- C-H: [CH2]C(C)CC(=O)Nc1ccncn1 + [H] (hydrogen atom); 426
- C-H: CC(C)CC(=O)Nc1c[c]ncn1 + [H] (hydrogen atom); 451
- C-H: CC(C)CC(=O)Nc1ccn[c]n1 + [H] (hydrogen atom); 455
- N-H: CC(C)CC(=O)[N]c1ccncn1 + [H] (hydrogen atom); 456
- C-N: CC(C)CC([NH])=O + [c]1ccncn1; 470
- C-H: CC(C)CC(=O)Nc1[c]cncn1 + [H] (hydrogen atom); 481

**FC(F)c1occc1Br**

- C-Br: FC(F)c1[c]cco1 + [Br] (bromine atom); 361
- C-H: F[C](F)c1occc1Br + [H] (hydrogen atom); 427
- C-F: [F] (fluorine atom) + F[CH]c1occc1Br; 438
- C-C: F[CH]F + Brc1[c]occ1; 474
- C-H: FC(F)c1o[c]cc1Br + [H] (hydrogen atom); 503
- C-H: FC(F)c1oc[c]c1Br + [H] (hydrogen atom); 509